Relaxed molecules: computed positions (Å); atoms in no particular order

atom x y z
H1 0.246 3.950 1.198
C2 -0.112 0.666 0.470
H3 -0.787 2.782 2.001
N4 -0.909 -4.411 0.171
H5 3.121 1.392 -1.495
C6 -1.730 -3.367 0.027
C7 -2.474 3.876 -0.486
C8 0.574 -0.389 -0.133
H9 -2.787 -3.598 -0.016
H10 -3.289 4.179 -1.095
C11 0.926 -2.858 0.125
C12 -1.302 -2.051 -0.074
C13 0.397 -4.138 0.218
H14 1.994 -2.710 0.191
C15 2.217 1.187 -0.937
H16 1.056 -4.989 0.341
H17 2.277 -0.920 -1.330
C18 1.747 -0.116 -0.839
C19 -0.416 3.101 1.026
C20 1.525 2.229 -0.331
H21 -1.014 0.463 1.034
C22 -1.548 3.535 0.205
H23 1.892 3.243 -0.411
C24 0.355 1.974 0.377
C25 0.064 -1.772 -0.026
H26 -2.024 -1.258 -0.213

Bonds of each atom but hydrogen, with their lengths:
C2: C8 1.395, H21 1.083, C24 1.392
N4: C6 1.336, C13 1.335
C6: N4 1.336, H9 1.083, C12 1.388
C7: H10 1.062, C22 1.205
C8: C2 1.395, C18 1.396, C25 1.478
C11: C13 1.388, H14 1.080, C25 1.395
C12: C6 1.388, C25 1.395, H26 1.081
C13: N4 1.335, C11 1.388, H16 1.083
C15: H5 1.082, C18 1.389, C20 1.390
C18: C8 1.396, C15 1.389, H17 1.081
C19: H1 1.090, H3 1.091, C22 1.464, C24 1.512
C20: C15 1.390, H23 1.081, C24 1.391
C22: C7 1.205, C19 1.464
C24: C2 1.392, C19 1.512, C20 1.391
C25: C8 1.478, C11 1.395, C12 1.395

Triple bond: C7#C22
Aromatic bonds: C2:C8, C2:C24, N4:C6, N4:C13, C6:C12, C8:C18, C11:C13, C11:C25, C12:C25, C15:C18, C15:C20, C20:C24

SMILES: C#CCc1cccc(-c2ccncc2)c1

Atoms in the order of the SMILES: C7, C22, C19, C24, C20, C15, C18, C8, C25, C12, C6, N4, C13, C11, C2


atom x y z
H1 2.269 -0.769 -0.766
H2 0.222 1.633 1.574
C3 -0.137 -1.014 -0.030
H4 -2.269 0.519 -1.237
H5 0.971 -2.637 0.864
C6 1.551 -0.859 1.774
H7 -0.947 -1.052 0.701
H8 -0.411 -1.642 -0.879
O9 2.191 -1.650 -0.378
C10 1.145 -1.606 0.559
P11 0.113 0.709 -0.669
H12 -1.465 1.831 -2.119
N13 1.841 -0.247 2.712
C14 -1.356 0.808 -1.761
H15 -1.466 1.369 1.088
C16 -0.484 1.702 0.750
H17 -1.217 0.160 -2.625
H18 -0.550 2.745 0.443

Bonds of each atom but hydrogen, with their lengths:
C3: H7 1.092, H8 1.091, C10 1.530, P11 1.855
C6: C10 1.483, N13 1.157
O9: H1 0.966, C10 1.405
C10: C3 1.530, H5 1.089, C6 1.483, O9 1.405
P11: C3 1.855, C14 1.833, C16 1.832
N13: C6 1.157
C14: H4 1.092, P11 1.833, H12 1.089, H17 1.089
C16: H2 1.087, P11 1.832, H15 1.091, H18 1.089

Triple bond: C6#N13

C10 [C@@H]: H5, O9, C6 clockwise seen from C3

SMILES: CP(C)C[C@@H](O)C#N

Atoms in the order of the SMILES: C16, P11, C14, C3, C10, O9, C6, N13


atom x y z
O1 1.513 1.300 -0.254
H2 2.824 -0.275 1.668
H3 2.848 -1.112 0.132
C4 0.889 -0.696 0.868
H5 -1.168 -1.136 1.108
H6 0.013 -2.365 1.813
C7 -0.145 -1.437 1.282
C8 2.325 -1.049 1.085
O9 -1.491 1.545 0.653
O10 -0.613 0.071 -2.355
N11 -2.382 1.453 -1.914
H12 2.413 -1.999 1.605
C13 -0.792 1.004 -0.171
C14 -1.246 0.797 -1.617
C15 0.636 0.555 0.128
H16 -2.786 1.354 -2.826
H17 -2.840 1.992 -1.203

Bonds of each atom but hydrogen, with their lengths:
O1: C15 1.212
C4: C7 1.338, C8 1.495, C15 1.475
C7: C4 1.338, H5 1.080, H6 1.081
C8: H2 1.090, H3 1.089, C4 1.495, H12 1.087
O9: C13 1.208
O10: C14 1.213
N11: C14 1.345, H16 1.002, H17 1.003
C13: O9 1.208, C14 1.530, C15 1.526
C14: O10 1.213, N11 1.345, C13 1.530
C15: O1 1.212, C4 1.475, C13 1.526

Double bonds: O1=C15, C4=C7, O9=C13, O10=C14

SMILES: C=C(C)C(=O)C(=O)C(N)=O

Atoms in the order of the SMILES: C7, C4, C8, C15, O1, C13, O9, C14, N11, O10


atom x y z
H1 0.071 1.190 -3.123
H2 -2.457 1.202 1.913
H3 -1.342 -1.370 0.695
H4 0.184 -1.288 1.551
Si5 -1.415 0.318 2.477
H6 -0.003 -1.382 -1.475
C7 0.646 -0.581 -1.121
H8 -0.836 0.781 -0.458
C9 -0.608 -0.676 1.114
H10 -2.035 -0.572 3.478
H11 0.682 0.916 0.412
H12 -0.404 1.163 3.147
Br13 2.237 -1.520 -0.447
H14 1.872 -0.346 -3.583
H15 2.197 1.482 -2.029
C16 -0.030 0.196 0.000
Si17 1.240 0.489 -2.549

Bonds of each atom but hydrogen, with their lengths:
Si5: H2 1.478, C9 1.870, H10 1.476, H12 1.478
C7: H6 1.090, Br13 1.967, C16 1.522, Si17 1.881
C9: H3 1.094, H4 1.092, Si5 1.870, C16 1.528
Br13: C7 1.967
C16: C7 1.522, H8 1.096, C9 1.528, H11 1.093
Si17: H1 1.479, C7 1.881, H14 1.472, H15 1.474

C7 [C@@H]: H6, Si17, Br13 clockwise seen from C16

SMILES: [SiH3]CC[C@@H]([SiH3])Br

Atoms in the order of the SMILES: Si5, C9, C16, C7, Si17, Br13